# Calculated isomers (isolated molecules, 298.15 K)

## C12H13NO3S (±1.1 kJ/mol)

isomer	relative enthalpy (kJ/mol)
C=C[C@H](OC)S/C=C\c1ccc([N+](=O)[O-])cc1	2
C=C[C@H](OC)S/C=C/c1ccc([N+](=O)[O-])cc1	0

## C11H15BrN2O2 (±1.1 kJ/mol)

isomer	relative enthalpy (kJ/mol)
CCOc1ncnc2c1[C@H](Br)[C@H](OC)CC2	3
CCOc1ncnc2c1[C@H](Br)[C@@H](OC)CC2	0

## C6H10N2O3 (±0.9 kJ/mol)

isomer	relative enthalpy (kJ/mol)
NC(=O)[C@H]1CC[C@@H]([N+](=O)[O-])C1	1
NC(=O)[C@H]1CC[C@H]([N+](=O)[O-])C1	0

## C10H8FN5O2 (±3 kJ/mol)

isomer	relative enthalpy (kJ/mol)
O=C(c1ccccn1)N(CO)c1nncc(F)n1	31
NC(=O)Nc1ccc(F)c2ncc(/C=N/O)nc12	0

## C15H13ClFN3O3 (±1.4 kJ/mol)

isomer	relative enthalpy (kJ/mol)
O=C(O[C@H]1N[C@H](Cl)Cc2nccc(CO)c21)c1cc(F)ccn1	6
O=C(O[C@H]1N[C@@H](Cl)Cc2nccc(CO)c21)c1cc(F)ccn1	0

## C8H12N4O6S4 (±1.3 kJ/mol)

isomer	relative enthalpy (kJ/mol)
C#C[C@H](OCSC)S(=O)(=O)CS(=O)(=O)[C@@H](O)n1nnc(S)n1	2
C#C[C@H](OCSC)S(=O)(=O)CS(=O)(=O)[C@H](O)n1nnc(S)n1	0